## Reaction enthalpies from bond strengths, computed (gas phase, 298.15 K, bond dissociation enthalpies in kJ/mol, from a machine-learned potential, ±2 kJ/mol)

C=Cc1coc(S)n1 + [H][H] -> Sc1ncco1 + C=C: ΔH -3.8 kJ/mol
  broken: C-C in C=Cc1coc(S)n1 521.7, H-H in [H][H] 435.4
  formed: C-H in Sc1ncco1 498.8, C-H in C=C 462.1

CNC(=O)NCC(N)=O + Br -> CBr + NC(=O)CNC(N)=O: ΔH -5.1 kJ/mol
  broken: C-N in CNC(=O)NCC(N)=O 376.9, Br-H in Br 364.7
  formed: C-Br in CBr 293.5, N-H in NC(=O)CNC(N)=O 453.2

O=[N+]([O-])Cc1nnns1 + ClCl -> Clc1nnns1 + O=[N+]([O-])CCl: ΔH -42.7 kJ/mol
  broken: C-C in O=[N+]([O-])Cc1nnns1 432.4, Cl-Cl in ClCl 242.0
  formed: C-Cl in Clc1nnns1 394.2, C-Cl in O=[N+]([O-])CCl 322.9